**Bonds broken and formed (calculated, gas phase, 298.15 K, bond dissociation enthalpies in kcal/mol, machine-learned potential, ±0.5 kcal/mol)**

CS(=O)(=O)COC(=O)NCO + C (methane) → CNC(=O)OCS(C)(=O)=O + CO (methanol); broken N-C in CS(=O)(=O)COC(=O)NCO 100.7, C-H in C (methane) 104.7; formed N-C in CNC(=O)OCS(C)(=O)=O 97.1, C-H in CO (methanol) 96.0; ΔH 205.4 - 193.1 = 12.3 kcal/mol